**Bond strengths, computed (isolated molecules, 298.15 K, from a machine-learned potential, ±1.8 kJ/mol)**

CP(C)C1CC1

bond: radicals formed; bond dissociation enthalpy (kJ/mol)
- C-H: CP(C)C1[CH]C1 + [H]; 453.9
- C-H: CP(C)[C]1CC1 + [H]; 423.3
- C-H: [CH2]P(C)C1CC1 + [H]; 408.2
- C-P: C[P]C + [CH]1CC1; 347.5
- C-P: [CH3] + C[P]C1CC1; 312.7

CP(C)C1CC1S

- C-H: CP(C)C1[CH]C1S + [H]; 453.3
- C-H: CP(C)C1C[C]1S + [H]; 422.5
- C-H: CP(C)[C]1CC1S + [H]; 422.1
- C-H: [CH2]P(C)C1CC1S + [H]; 408.8
- C-S: CP(C)C1[CH]C1 + [SH]; 348.8
- S-H: CP(C)C1CC1[S] + [H]; 347.6
- C-P: C[P]C + SC1[CH]C1; 346.6
- C-P: [CH3] + C[P]C1CC1S; 312.6

CP(C)C1CC1[SiH3]

- C-H: CP(C)C1[CH]C1[SiH3] + [H]; 452.3
- C-H: CP(C)C1C[C]1[SiH3] + [H]; 428.4
- C-H: CP(C)[C]1CC1[SiH3] + [H]; 419.8
- C-H: [CH2]P(C)C1CC1[SiH3] + [H]; 408.7
- C-Si: CP(C)C1[CH]C1 + [SiH3]; 399.5
- Si-H: CP(C)C1CC1[SiH2] + [H]; 384.7
- C-P: C[P]C + [SiH3]C1[CH]C1; 345.9
- C-P: [CH3] + C[P]C1CC1[SiH3]; 312.8

CS(=O)(=O)C1CC1

- C-H: CS(=O)(=O)C1[CH]C1 + [H]; 459.1
- C-H: CS(=O)(=O)[C]1CC1 + [H]; 456.0
- C-H: [CH2]S(=O)(=O)C1CC1 + [H]; 437.0
- C-S: C[S](=O)=O + [CH]1CC1; 344.0
- C-S: [CH3] + O=[S](=O)C1CC1; 305.2

CS(=O)(=O)C1CC1O

- C-H: CS(=O)(=O)C1[CH]C1O + [H]; 453.5
- C-H: CS(=O)(=O)[C]1CC1O + [H]; 448.3
- C-H: CS(=O)(=O)C1C[C]1O + [H]; 439.3
- C-H: [CH2]S(=O)(=O)C1CC1O + [H]; 437.8
- C-O: CS(=O)(=O)C1[CH]C1 + [OH]; 436.8
- O-H: CS(=O)(=O)C1CC1[O] + [H]; 405.7
- C-S: C[S](=O)=O + OC1[CH]C1; 347.2
- C-S: [CH3] + O=[S](=O)C1CC1O; 308.2

CS(=O)C1CC1

- C-H: CS(=O)C1[CH]C1 + [H]; 456.7
- C-H: CS(=O)[C]1CC1 + [H]; 445.9
- C-H: [CH2]S(=O)C1CC1 + [H]; 427.8
- C-S: C[S]=O + [CH]1CC1; 268.8
- C-S: [CH3] + O=[S]C1CC1; 226.1

CS(=O)C1CC1CO

- C-H: CS(=O)C1[CH]C1CO + [H]; 454.9
- O-H: CS(=O)C1CC1C[O] + [H]; 444.1
- C-H: CS(=O)C1C[C]1CO + [H]; 441.8
- C-H: CS(=O)[C]1CC1CO + [H]; 440.4
- C-H: [CH2]S(=O)C1CC1CO + [H]; 426.0
- C-C: CS(=O)C1[CH]C1 + [CH2]O; 409.7
- C-H: CS(=O)C1CC1[CH]O + [H]; 390.6
- C-O: [CH2]C1CC1S(C)=O + [OH]; 389.0
- C-S: C[S]=O + OCC1[CH]C1; 275.0
- C-S: [CH3] + O=[S]C1CC1CO; 233.3

CS(=O)C1CC1N

- C-H: CS(=O)C1[CH]C1N + [H]; 452.8
- C-H: CS(=O)[C]1CC1N + [H]; 443.0
- C-H: [CH2]S(=O)C1CC1N + [H]; 427.9
- C-H: CS(=O)C1C[C]1N + [H]; 416.4
- N-H: CS(=O)C1CC1[NH] + [H]; 404.7
- C-N: CS(=O)C1[CH]C1 + [NH2]; 402.1
- C-S: C[S]=O + NC1[CH]C1; 271.1
- C-S: [CH3] + NC1CC1[S]=O; 225.4